Bond dissociation enthalpies of CC(C[SiH3])OC(=O)CC=O, calculated (gas phase, 298.15 K, ±0.5 kcal/mol)

bond: radicals formed, bond dissociation enthalpy (kcal/mol)
C-C: [CH2]C(=O)OC(C)C[SiH3] + [CH]=O, 77.9
C-C: CC(C[SiH3])O[C]=O + [CH2]C=O, 83.9
C-C: C[CH]OC(=O)CC=O + [CH2][SiH3], 86.8
C-Si: [CH2]C(C)OC(=O)CC=O + [SiH3], 86.8
C-C: [CH3] + O=CCC(=O)O[CH]C[SiH3], 88.9
C-H: CC(C[SiH3])OC(=O)C[C]=O + [H], 89.8
C-H: CC(C[SiH3])OC(=O)[CH]C=O + [H], 90.7
C-O: C[CH]C[SiH3] + [O]C(=O)CC=O, 90.8
Si-H: CC(C[SiH2])OC(=O)CC=O + [H], 92.7
C-H: C[C](C[SiH3])OC(=O)CC=O + [H], 97.9
C-H: CC([CH][SiH3])OC(=O)CC=O + [H], 98.3
C-O: CC([O])C[SiH3] + O=[C]CC=O, 101.6
C-H: [CH2]C(C[SiH3])OC(=O)CC=O + [H], 103.3